Computed effects of one substituent (gas phase, 298.15 K, ±0.02 eV)

Bond dissociation enthalpy:

substituent: molecule | product | bond dissociation enthalpy (eV)
H: COC(=O)OCC(C)=O | C[O] + CC(=O)CO[C]=O | 4.497
2-thienyl: CC(=O)COC(=O)OCc1cccs1 | CC(=O)CO[C]=O + [O]Cc1cccs1 | 4.535
phenyl: CC(=O)COC(=O)OCc1ccccc1 | CC(=O)CO[C]=O + [O]Cc1ccccc1 | 4.525
dimethylamino: CC(=O)COC(=O)OCN(C)C | CC(=O)CO[C]=O + CN(C)C[O] | 4.496
trimethylsilyl: CC(=O)COC(=O)OC[Si](C)(C)C | CC(=O)CO[C]=O + C[Si](C)(C)C[O] | 4.127

Deprotonation enthalpy:

substituent: molecule | product | deprotonation enthalpy (eV)
mercapto: COC(=O)CC(=S)S | COC(=O)[CH-]C(=S)S | 14.116
cyclobutyl: COC(=O)CC(=S)C1CCC1 | COC(=O)[CH-]C(=S)C1CCC1 | 14.304
ethynyl: C#CC(=S)CC(=O)OC | C#CC(=S)[CH-]C(=O)OC | 14.174
H: COC(=O)CC=S | COC(=O)[CH-]C=S | 14.158
methoxycarbonyl: COC(=O)CC(=S)C(=O)OC | COC(=O)[CH-]C(=S)C(=O)OC | 14.035

Proton affinity:

substituent: molecule | product | proton affinity (eV)
amino: N#CN1CC(N)CC1=O | N#CN1CC(N)CC1=[OH+] | 8.558
carboxy: N#CN1CC(C(=O)O)CC1=O | N#CN1CC(C(=O)O)CC1=[OH+] | 8.397
vinyl: C=CC1CC(=O)N(C#N)C1 | C=CC1CC(=[OH+])N(C#N)C1 | 8.471
cyclopropyl: N#CN1CC(C2CC2)CC1=O | N#CN1CC(C2CC2)CC1=[OH+] | 8.551
mercapto: N#CN1CC(S)CC1=O | N#CN1CC(S)CC1=[OH+] | 8.331